## Geometry, calculated (gas phase, Å, at the energy minimum)

### C[C@@H]([C@@H]1CCNC[C@@H]1S(C)(=O)=O)n1nnc(Cl)c1C#CCl, C12H16Cl2N4O2S

Rotational constants (GHz): 0.314, 0.189, 0.132

37
C12H16Cl2N4O2S
H 1.853 0.982 4.222
C -1.483 -1.189 -0.531
C -0.179 -0.523 -0.061
C 0.365 0.593 -0.990
C -1.642 0.573 1.757
H -0.562 2.381 -0.270
C -0.461 1.848 -1.210
C 0.957 0.511 3.823
H 0.063 2.497 -1.910
H -2.855 0.483 -0.627
O 2.256 -0.043 1.651
C 3.731 -1.181 -0.968
N 0.277 -0.686 -4.294
H 0.942 -0.545 4.079
C -2.753 -0.471 -0.098
N -0.217 0.013 -3.300
H 0.073 1.027 4.183
Cl 2.437 -2.139 -4.916
H -3.616 0.112 1.657
H 0.604 -1.284 -0.091
C 1.740 -0.777 -2.614
H -1.473 -1.296 -1.615
H -3.614 -1.084 -0.360
N 0.653 -0.028 -2.287
N -2.741 -0.292 1.352
S 1.093 0.689 2.070
H -1.439 1.629 -1.627
O 0.985 2.087 1.758
C 2.827 -1.006 -1.749
H -1.512 -2.193 -0.103
H -1.715 0.742 2.831
Cl 4.955 -1.419 0.078
C -0.343 -0.160 1.431
H -1.654 1.551 1.266
C 1.467 -1.180 -3.906
H 1.341 0.887 -0.604
H -0.360 -1.109 1.974

### C[C@@H]([C@@H]1CCNC[C@H]1S(C)(=O)=O)n1nnc(Cl)c1C#CCl, C12H16Cl2N4O2S

Rotational constants (GHz): 0.315, 0.182, 0.142

37
C12H16Cl2N4O2S
H 0.011 -0.837 1.693
H 0.241 0.994 3.312
H 1.195 2.520 -2.594
Cl 0.699 -4.801 -0.036
C 1.442 -3.447 0.477
N 1.911 -0.108 1.554
C -0.015 1.216 2.279
H 0.589 -0.589 -0.639
Cl 5.297 -1.856 1.400
H 1.983 1.466 -0.468
C 2.603 -1.247 1.283
C -1.292 0.393 -0.501
H -4.327 -1.781 -0.212
C -3.764 -0.978 -0.682
H -1.098 1.280 2.207
O -1.489 -2.219 -0.465
C 3.912 -0.884 1.531
C 0.471 0.097 1.376
H -1.767 1.233 0.012
N -0.699 1.670 -2.578
S -2.165 -1.068 0.067
N 3.960 0.404 1.919
C -1.439 0.552 -2.028
C 2.003 -2.448 0.857
H -2.487 0.677 -2.297
C 0.199 0.300 -0.130
H 0.434 2.171 2.020
O -2.366 -0.953 1.485
H 0.541 2.434 -0.216
C 0.707 1.631 -2.199
H -1.112 2.541 -2.266
C 0.918 1.526 -0.695
H -3.691 -1.142 -1.752
H -4.221 -0.020 -0.448
N 2.735 0.873 1.926
H -1.080 -0.365 -2.503
H 1.158 0.766 -2.693

### C[C@@H]([C@H]1CCNC[C@@H]1S(C)(=O)=O)n1nnc(Cl)c1C#CCl, C12H16Cl2N4O2S

Rotational constants (GHz): 0.352, 0.152, 0.130

37
C12H16Cl2N4O2S
H -0.746 3.137 0.941
H -0.288 -1.058 2.944
Cl 4.857 1.110 2.848
H -2.517 1.751 -1.904
C 3.304 -0.316 0.950
S -2.781 -0.763 -0.551
O -2.835 -1.229 0.810
H -1.421 -2.544 -1.322
C -1.366 0.369 -0.714
H -2.602 2.041 -0.168
H 1.261 1.275 -0.374
C -2.388 -2.131 -1.593
C 0.608 -1.071 2.325
H -1.138 0.598 1.388
H -1.181 3.595 -1.442
C 0.556 1.502 0.428
C -1.927 1.766 -0.992
H -3.189 -2.850 -1.432
C -0.480 0.380 0.542
C 0.170 -0.977 0.873
N 1.261 -1.306 -0.054
H -0.555 -1.766 0.700
H 0.673 3.602 -0.011
H 1.249 -0.247 2.624
H -0.798 0.030 -1.584
N -0.823 2.699 -1.141
H 1.138 -2.005 2.508
C 3.979 0.288 1.747
C 2.593 -1.024 -0.038
N 0.947 -1.993 -1.159
C 3.051 -1.593 -1.214
Cl 4.645 -1.604 -1.793
H 1.122 1.577 1.357
H -2.384 -1.789 -2.624
O -3.936 -0.119 -1.113
C -0.092 2.836 0.108
N 2.032 -2.171 -1.870

### CO[C@@H]1CSCC[C@@H]2[C@@H]1N[C@@]1(/C=N/O)CCC[C@@H]21, C13H22N2O2S

Rotational constants (GHz): 0.474, 0.301, 0.261

40
C13H22N2O2S
H 0.528 -1.472 -1.516
C 1.044 2.274 -1.536
H -0.962 1.185 0.803
H -1.414 -0.245 -2.804
H 0.342 3.002 0.422
H 1.908 0.866 1.307
C 1.150 2.418 -0.017
C -1.441 -0.258 3.169
H -2.163 0.560 3.117
H -2.022 -1.949 -0.779
H 1.834 0.640 -2.798
H 3.632 -0.450 -0.039
H 0.605 -0.656 2.664
H -1.267 -0.471 4.224
C 1.955 1.082 -1.810
N 0.317 -0.587 -1.070
H -3.783 -1.609 0.721
O 3.700 -2.798 -0.159
H 0.242 1.026 3.017
H -3.204 -0.020 1.183
C -0.192 0.435 1.005
H -2.970 0.615 -2.893
C -0.132 0.135 2.502
N 2.526 -2.111 -0.508
C -2.433 -0.205 -2.421
H -2.947 -1.143 -2.651
H 1.338 3.175 -2.073
S -2.257 -1.736 2.520
C 2.680 -0.856 -0.379
H -0.145 -1.696 0.687
C -2.888 -1.044 0.979
H 0.022 2.018 -1.817
C -0.474 -0.802 0.143
H 2.089 2.917 0.232
C 1.169 0.972 0.511
C -1.945 -1.005 -0.225
O -2.451 0.048 -1.030
C 1.559 0.086 -0.709
H 3.002 1.377 -1.691
H 3.448 -3.716 -0.282

### CO[C@@H]1CSCC[C@@H]2[C@@H]1N[C@]1(/C=N\O)CCC[C@@H]21, C13H22N2O2S

Rotational constants (GHz): 0.586, 0.325, 0.233

40
C13H22N2O2S
C -1.069 -0.554 2.373
H -3.646 2.392 -1.186
H 3.516 -2.370 -0.486
H 0.884 1.012 1.777
H -2.954 -0.492 -0.893
H -3.218 1.246 -2.437
H -3.666 0.557 0.320
H 3.116 -1.887 1.835
C -0.605 -0.302 0.944
H 2.870 0.221 0.800
N 0.637 1.425 -0.274
O 1.971 -0.974 -0.606
H -2.111 -0.886 2.348
C 0.753 0.451 0.849
C 1.989 -0.429 0.701
C -2.863 0.482 -0.410
H -1.393 3.119 -0.892
H -1.552 1.574 0.844
H -0.678 -1.693 4.159
H -0.546 -1.249 0.394
C -0.274 -1.591 3.151
N 0.241 0.075 -3.056
C 3.216 -1.475 -1.038
C 2.081 -1.567 1.722
C -0.480 0.038 -2.005
H 1.416 1.330 -0.911
C -1.487 2.249 -1.542
H -1.050 0.395 2.916
H -1.030 -0.892 -1.910
S 1.483 -1.229 3.392
H 3.999 -0.717 -0.932
C -1.488 0.686 0.202
H 3.104 -1.730 -2.088
H 1.517 -2.418 1.334
C -0.619 1.132 -0.960
H -1.208 2.538 -2.552
H 1.439 1.183 -3.957
C -2.915 1.635 -1.466
O 0.960 1.289 -3.133
H -0.342 -2.571 2.673